**Tautomeric equilibria (calculated, isolated molecules, 298.15 K, machine-learned potential, ±0.02 eV)**

tautomer A,tautomer B,ΔH (A to B) (eV),ΔG (A to B) (eV)
S=C1NCCO1,SC1=NCCO1,0.314,0.287
C=C(O)Oc1cccc(CO)c1,CC(=O)Oc1cccc(CO)c1,-1.089,-1.106
CN(C)C1=C(O)OC(F)C1,CN(C)C1CC(F)OC1=O,-0.940,-0.919